Effects of one substituent (calculated, isolated molecules, 298.15 K, machine-learned potential, ±2 kJ/mol):

Bond dissociation enthalpy:

substituent: molecule; product; bond dissociation enthalpy (kJ/mol)
dimethylamino: CN(C)c1cccc(C(=O)NCC2CC2)c1; CN(C)c1c[c]cc(C(=O)NCC2CC2)c1 + [H]; 470
tert-butyl: CC(C)(C)c1cccc(C(=O)NCC2CC2)c1; CC(C)(C)c1c[c]cc(C(=O)NCC2CC2)c1 + [H]; 470
cyclopropyl: O=C(NCC1CC1)c1cccc(C2CC2)c1; O=C(NCC1CC1)c1c[c]cc(C2CC2)c1 + [H]; 471
methylthio: CSc1cccc(C(=O)NCC2CC2)c1; CSc1c[c]cc(C(=O)NCC2CC2)c1 + [H]; 471
H: O=C(NCC1CC1)c1ccccc1; O=C(NCC1CC1)c1c[c]ccc1 + [H]; 472

Deprotonation enthalpy:

substituent: molecule; product; deprotonation enthalpy (kJ/mol)
nitro: C=CN1CCC([N+](=O)[O-])C1; C=CN1CC[C-]([N+](=O)[O-])C1; 1460
formyl: C=CN1CCC(C=O)C1; C=CN1CC[C-](C=O)C1; 1498
acetyl: C=CN1CCC(C(C)=O)C1; C=CN1CC[C-](C(C)=O)C1; 1508
carboxy: C=CN1CCC(C(=O)O)C1; C=CN1CC[C-](C(=O)O)C1; 1514
methylsulfonyl: C=CN1CCC(S(C)(=O)=O)C1; C=CN1CC[C-](S(C)(=O)=O)C1; 1518